Bonds broken and formed, computed (isolated molecules, 298.15 K, bond dissociation enthalpies in kJ/mol, ±1.8 kJ/mol)

NC1CCN=N1 + S (hydrogen sulfide) → NS + C1CN=NC1: ΔH 59.5 kJ/mol
  broken: N-C in NC1CCN=N1 316.5, S-H in S (hydrogen sulfide) 380.5
  formed: N-S in NS 278.6, C-H in C1CN=NC1 358.9